**Geometry, calculated (gas phase, Å, at the energy minimum)**

20
C7H9NO3
H -0.717 -1.120 4.831
H -1.528 0.559 -3.156
C 0.604 0.713 -2.842
H -0.849 -2.347 3.546
H 1.808 1.383 1.430
H -0.677 -0.971 -3.283
O -0.476 -0.647 1.609
O 1.457 1.271 -0.639
N -0.211 -0.192 -0.656
C -0.988 -1.298 3.797
O 0.735 0.300 3.260
C -0.612 0.090 -3.510
H 1.522 0.253 -3.212
H -2.036 -1.056 3.633
C 1.213 0.927 0.670
C 0.568 0.560 -1.364
C 0.195 0.037 0.638
H -0.552 0.215 -4.589
H 0.677 1.776 -3.073
C -0.133 -0.451 2.909
SMILES: CCc1nc(OC(C)=O)co1

20
C6H9NO3S
C -1.421 -1.506 1.619
H 2.529 2.040 -0.384
H -1.354 -1.174 2.656
H -2.472 -1.736 1.437
O -1.757 0.784 0.871
C -1.197 1.644 -0.021
H -0.855 -3.538 2.037
H -0.628 -3.064 0.349
N -0.100 -0.307 -0.140
C 2.432 1.413 -1.266
C -0.197 0.984 -0.641
H 3.114 1.737 -2.049
O 0.697 0.729 -3.058
C -1.039 -0.368 0.745
H 2.587 0.364 -1.031
C -0.548 -2.727 1.380
O 0.502 2.991 -2.046
H -1.602 2.634 -0.102
S 0.811 1.597 -1.929
H 0.498 -2.500 1.573
SMILES: CCc1nc(S(C)(=O)=O)co1

18
C6H9NOS
H -3.352 0.637 -1.654
H -2.061 -0.566 -1.550
C 1.659 1.332 0.715
H -1.909 2.313 -0.501
H 2.533 -2.386 0.030
C -2.493 0.310 -1.071
N -0.034 -0.093 0.400
S 1.978 -1.113 2.005
H 2.205 -3.396 1.455
C -1.472 1.431 -0.971
O 0.700 1.963 -0.030
C 1.880 -2.528 0.888
H -1.140 1.746 -1.962
H 2.546 1.885 0.956
H 0.853 -2.665 0.565
C 1.219 0.085 0.993
H -2.835 0.010 -0.084
C -0.277 1.034 -0.183
SMILES: CCc1nc(SC)co1

14
C5H7NO
N -1.217 -0.797 0.799
C -0.474 0.037 0.149
C -0.968 -0.513 2.140
O 0.258 0.861 0.943
H -1.056 -0.456 -1.784
H 1.320 -1.220 -1.549
C 1.094 -0.182 -1.787
H 1.839 0.448 -1.304
H 0.397 1.030 3.017
H -1.451 -1.051 2.934
H 1.182 -0.050 -2.863
C -0.312 0.185 -1.318
H -0.538 1.215 -1.595
C -0.074 0.493 2.217
SMILES: CCc1ncco1

17
C6H7N3O
C -1.405 1.632 -0.315
H 0.266 0.726 -2.319
C 1.375 -1.498 1.205
H -0.269 -0.955 -2.134
C -0.004 -0.165 0.323
N 0.685 -1.348 0.120
H -1.850 1.653 0.679
H 0.074 1.206 2.116
H -2.176 1.885 -1.038
C 2.265 -2.569 1.507
N 2.986 -3.439 1.756
C 0.342 0.341 1.544
N -0.910 0.303 -0.601
C -0.559 0.080 -1.995
O 1.226 -0.535 2.125
H -1.432 0.290 -2.609
H -0.614 2.392 -0.363
SMILES: CN(C)c1coc(C#N)n1

20
C6H9N3O2
C -0.178 -0.501 -0.167
C -0.060 0.336 1.775
C -0.029 -1.523 0.724
H -0.214 2.802 1.643
H -0.432 -1.816 -3.166
N -0.100 2.547 2.607
H -0.065 0.518 -3.299
O 0.085 0.828 4.090
H 1.397 0.378 -2.299
N -0.184 0.693 0.533
H 0.089 1.477 -1.820
H -0.107 3.239 3.332
H 0.846 -2.221 -2.001
C -0.183 -1.854 -2.108
H -0.858 -2.559 -1.623
C -0.017 1.244 2.956
N -0.361 -0.537 -1.536
O 0.030 -0.978 1.981
C 0.309 0.519 -2.277
H 0.031 -2.591 0.655
SMILES: CN(C)c1coc(C(N)=O)n1